Geometry, calculated (isolated molecules, Å, at the energy minimum):

**C=CC(=C)/C=C\[C@H]1CO1, C8H10O**

Rotational constants (GHz): 3.558, 0.842, 0.762

19
C8H10O
C -1.4898 -0.5125 1.1247
H 1.8800 1.5487 -0.1128
H 0.3794 3.6904 -0.3027
C -0.1488 1.6228 -0.8556
H 1.7677 -2.4368 -0.3939
H 0.9273 -4.0790 -0.3040
C -0.1820 -2.4434 0.4254
C 0.8828 -0.1620 0.5682
C 0.9443 1.0023 -0.0894
O 0.2784 2.4026 -1.9856
C 0.8983 -3.0161 -0.1164
H -1.0426 -3.0548 0.6713
H -2.3557 -1.1521 1.2301
H -1.0249 1.0159 -1.0448
H -1.2851 3.5056 -1.0622
H -1.5985 0.5314 1.3806
C -0.3062 3.0810 -0.8789
C -0.3129 -1.0123 0.7108
H 1.7884 -0.5316 1.0351

**NC(=O)O/N=C\c1nncn1C(=O)Nc1ccncc1, C10H9N7O3**

Rotational constants (GHz): 0.555, 0.259, 0.203

29
C10H9N7O3
C 1.7232 0.4049 3.5981
C -0.9854 -2.9565 -1.3689
N -1.8256 -3.3312 -2.2941
O 1.1284 -0.2855 -1.4856
C -1.6556 0.1726 -2.9836
C 2.5343 -0.1368 1.0596
H 2.9014 -0.3232 0.0646
H 4.3927 0.6363 1.7823
N -0.7464 -1.6117 -1.4388
C 1.2201 -0.4164 1.4157
H -0.5058 -3.6000 -0.6524
H -1.8011 0.3178 -4.0440
N -2.1536 -2.2086 -3.0220
O -1.5885 0.9141 -0.9136
H -1.6812 3.2841 -1.6291
C -1.4990 -1.1981 -2.5068
O -1.4314 1.7467 1.1173
N -1.6149 3.2005 -0.6327
H 1.4217 0.6341 4.6115
H -0.2177 -0.3090 3.0188
N 0.2975 -1.0096 0.5338
C -1.5376 1.9943 -0.0544
C 3.3647 0.4085 2.0316
C 0.8043 -0.1359 2.7126
H -0.6042 -1.2300 0.9251
H -1.5530 4.0018 -0.0366
N 2.9915 0.6809 3.2830
C 0.3287 -0.8805 -0.8161
N -1.7075 1.2364 -2.2754

**CC(C)c1nccc(NC(N)=O)c1S(=O)(=O)Nc1ccccc1, C15H18N4O3S**

Rotational constants (GHz): 0.333, 0.224, 0.200

41
C15H18N4O3S
H 1.9013 0.2813 2.2701
C 1.0939 -1.9898 -0.8018
H -1.9179 -2.9112 0.4477
H 1.1747 -1.6281 1.7548
C 0.0590 -2.1676 0.1121
H -4.6292 -0.3991 -0.4791
H 1.1735 2.3871 3.2970
H 3.7508 2.0015 0.5723
O -2.9442 1.0404 -2.6858
H -0.3828 -3.3333 -3.5383
H -1.3658 2.3936 -2.1292
C -1.1303 1.1566 -0.3906
C -0.2411 0.8513 0.6738
H 0.8299 3.4902 -1.8338
H 2.3144 3.2809 2.2734
H 4.2258 0.8247 1.8084
N -2.3605 0.5398 -0.5059
H 2.0097 -1.5040 -0.4899
H -2.5953 -0.0798 0.2566
H -4.9950 -0.1658 -2.1236
C -0.2568 -3.0097 -2.5155
O -0.1264 0.0208 3.1758
H 1.7454 -2.2926 -2.8187
N 1.3752 2.4099 -0.1777
C -1.1323 -2.7703 -0.2797
C -1.2898 -3.1763 -1.5992
N 0.2100 -1.7169 1.4616
H 2.9129 2.1558 3.5019
H 3.4715 0.2851 0.3042
N -4.2901 -0.2788 -1.4172
C 1.0246 1.4803 0.7112
C 2.1242 2.3301 2.7704
C 2.1101 1.2034 1.7369
C 0.9391 -2.4259 -2.1120
C 0.5095 2.7207 -1.1428
C 3.4724 1.0714 1.0606
C -3.1750 0.5022 -1.6248
S -0.6324 -0.3682 1.9053
C -0.7224 2.1279 -1.3094
O -2.0213 -0.7055 1.7893
H -2.2194 -3.6321 -1.9081

**COC(=O)C#CN(C)C(=O)n1cccn1, C9H9N3O3**

Rotational constants (GHz): 0.891, 0.371, 0.272

24
C9H9N3O3
O -0.4501 -3.8192 0.6913
N -0.9369 1.4711 -0.4149
H -2.2384 1.7181 -2.0044
H 2.3859 0.2956 2.9385
H -0.3070 -4.6902 -1.7527
N 0.7083 0.6566 1.7054
C 0.5431 3.0854 -1.0001
C 0.9287 1.8723 1.0890
C -0.3721 -2.8000 0.0524
H -1.9888 -4.2875 -1.3704
C 0.3145 -0.4550 1.0620
H 1.4238 3.6848 -0.8631
C 1.3187 0.4861 3.0295
C 0.0356 -1.5311 0.5937
H -1.2616 -3.6989 -2.8921
H 1.1654 1.3935 3.6032
O 1.6749 2.7033 1.5439
C -0.4329 3.0648 -1.9541
H 0.8293 -0.3549 3.5082
O -0.6518 -2.7024 -1.2545
C -1.0803 -3.9331 -1.8499
H -0.5027 3.6876 -2.8266
C -1.3268 2.0456 -1.5352
N 0.2211 2.1076 -0.0991